Electron affinities of radicals, calculated (isolated molecules, 298.15 K, machine-learned potential, ±0.5 kcal/mol)

{"radical": "[O]C(=O)c1ccc(Cc2ccccc2)cn1", "anion": "O=C([O-])c1ccc(Cc2ccccc2)cn1", "electron_affinity_kcal_per_mol": 81.7}
{"radical": "[O]C(=O)c1ccc(F)cn1", "anion": "O=C([O-])c1ccc(F)cn1", "electron_affinity_kcal_per_mol": 85.0}
{"radical": "[O]C(=O)c1ccc(Cl)cn1", "anion": "O=C([O-])c1ccc(Cl)cn1", "electron_affinity_kcal_per_mol": 86.5}